# Geometry, computed (isolated molecules, Å, at the energy minimum)

51
C16H31N3O
H -3.4942 2.5879 2.4574
C 1.9915 -2.3349 -0.2408
N 1.4767 2.1449 -1.4281
H -1.1590 1.8432 -1.6964
C -0.3313 -3.8436 1.0423
C 0.2875 0.9766 0.5620
H 0.9674 -1.7274 1.6213
H 0.4911 -4.4300 0.6189
N -1.5046 -0.1386 -1.3283
H -0.0343 -1.5269 -1.8244
C -1.8726 1.5064 1.5411
H 2.4276 -0.1073 0.9220
C -2.9303 2.6012 1.5246
C 2.0454 0.0053 -0.1016
H -1.6139 -5.5365 1.3554
H 2.2313 2.1385 0.5254
H -1.7781 -0.6681 1.7310
C 1.6177 1.5050 -0.1368
H -1.8555 -4.7132 -0.1912
H -1.9598 -0.7567 -0.6684
C -2.5171 0.1336 1.7471
H -0.1117 -3.6862 2.1056
H -2.4640 3.5779 1.4091
C -1.6455 -4.5640 0.8661
H 0.0607 3.4959 -0.6914
H -2.6734 1.5136 -0.8587
H 0.5013 0.9552 1.6327
C 0.5944 -0.4202 -0.0582
H 3.1209 1.1702 -2.2922
H -1.2247 1.7018 2.3993
C -0.0986 -0.5142 -1.4305
C -1.6206 1.2460 -0.9099
H -3.0369 0.1047 2.7056
H 0.8348 3.9686 -2.2206
H 3.5242 2.7124 -1.5090
H -3.6437 2.4622 0.7122
H -3.2575 -0.0693 0.9704
H 3.7915 -1.1622 -0.8045
H 2.4643 -1.0477 -1.9634
H 1.6525 -3.0493 -0.9918
H -2.4567 -3.9820 1.2997
O -0.4241 -2.5921 0.3897
C 2.7085 -1.1056 -0.9035
H 2.6723 -2.8610 0.4277
C 0.9951 3.5083 -1.2463
H 2.6553 2.6947 -3.0569
C 2.7639 2.1799 -2.1033
C 0.7328 -1.7985 0.5501
H 1.7239 4.1193 -0.6891
H 0.3680 0.1674 -2.1392
N -0.9925 1.6149 0.3677
SMILES: CCO[C@H]1CC[C@H]2[C@@H](N(C)C)[C@H]3N(C(C)C)CNC[C@@]231